**Computed geometry (isolated molecules, Å, at the energy minimum)**

O=C(O)[C@H]1CC1=O, C4H4O3

Rotational constants (GHz): 5.255, 1.871, 1.754

11
O=C(O)[C@H]1CC1=O
O 1.006 1.545 -0.430
C 1.004 0.343 -0.510
O 1.930 -0.354 -1.191
C -0.011 -0.544 0.097
C -0.953 0.113 1.160
C -1.448 -0.218 -0.161
O -2.332 -0.257 -0.957
H 2.530 0.297 -1.577
H 0.253 -1.585 0.209
H -0.736 1.156 1.356
H -1.244 -0.496 2.004

CN(/C=C\c1ccccc1)Cc1ccccc1, C16H17N

Rotational constants (GHz): 0.691, 0.326, 0.249

34
CN(/C=C\c1ccccc1)Cc1ccccc1
C 0.757 0.953 2.950
N 0.379 0.068 1.860
C 0.181 -1.254 2.262
C -0.146 -2.336 1.526
C -0.296 -2.487 0.076
C 0.374 -1.674 -0.847
C 0.229 -1.879 -2.213
C -0.583 -2.903 -2.689
C -1.240 -3.731 -1.784
C -1.092 -3.528 -0.419
C -0.644 0.662 1.010
C -0.120 1.760 0.116
C -1.012 2.692 -0.414
C -0.572 3.680 -1.286
C 0.774 3.754 -1.634
C 1.671 2.836 -1.101
C 1.226 1.845 -0.231
H 1.611 0.540 3.480
H -0.067 1.099 3.661
H 1.039 1.923 2.547
H 0.333 -1.416 3.324
H -0.302 -3.240 2.101
H 1.020 -0.886 -0.489
H 0.755 -1.236 -2.905
H -0.697 -3.058 -3.753
H -1.867 -4.536 -2.142
H -1.602 -4.178 0.281
H -1.080 -0.120 0.391
H -1.457 1.064 1.632
H -2.059 2.642 -0.142
H -1.276 4.393 -1.691
H 1.119 4.525 -2.308
H 2.719 2.891 -1.360
H 1.925 1.136 0.192

C=CCN/C=C/c1cccs1, C9H11NS

Rotational constants (GHz): 3.691, 0.336, 0.312

22
C=CCN/C=C/c1cccs1
C 2.300 3.445 2.012
C 2.439 2.150 1.732
C 1.515 1.398 0.831
N 0.882 0.315 1.557
C -0.045 -0.479 0.910
C -0.270 -0.514 -0.416
C -1.199 -1.422 -1.062
C -1.539 -1.437 -2.392
C -2.492 -2.440 -2.721
C -2.864 -3.180 -1.638
S -2.053 -2.663 -0.215
H 1.491 4.024 1.585
H 2.990 3.959 2.664
H 3.251 1.583 2.171
H 0.775 2.080 0.394
H 2.080 0.959 0.005
H 0.634 0.550 2.504
H -0.589 -1.142 1.572
H 0.255 0.160 -1.080
H -1.117 -0.744 -3.105
H -2.882 -2.603 -3.713
H -3.564 -3.996 -1.593